**Heats of reaction (calculated, isolated molecules, 298.15 K, ±0.7 kcal/mol)**

{"reaction": "CC(=O)C(C)CCC(=O)O + methane (C) → CCCC(C)C(C)=O + formic acid (O=CO)", "delta_h_kcal_per_mol": 10.7, "delta_g_kcal_per_mol": 8.5}
{"reaction": "CN(C)c1cccc(F)c1 + chlorine (ClCl) → CN(C)c1cc(F)ccc1Cl + hydrogen chloride (Cl)", "delta_h_kcal_per_mol": -26.5, "delta_g_kcal_per_mol": -25.3}
{"reaction": "c1cc(NCc2nncc3c4c(ccc23)CC4)ccn1 + chlorine (ClCl) → ClC1Cc2c1ccc1c(CNc3ccncc3)nncc21 + hydrogen chloride (Cl)", "delta_h_kcal_per_mol": -28.8, "delta_g_kcal_per_mol": -28.2}
{"reaction": "COP(=O)(CC(=O)OC[N+](=O)[O-])OC + water (O) → methanol (CO) + COP(=O)(O)CC(=O)OC[N+](=O)[O-]", "delta_h_kcal_per_mol": 2.6, "delta_g_kcal_per_mol": 1.5}
{"reaction": "N#CCOC(=O)NCC=O + methane (C) → hydrogen cyanide (C#N) + CCOC(=O)NCC=O", "delta_h_kcal_per_mol": 2.7, "delta_g_kcal_per_mol": 2.2}
{"reaction": "O=C(O)C1CCNN1 + methane (C) → CC1CCNN1 + formic acid (O=CO)", "delta_h_kcal_per_mol": 11.9, "delta_g_kcal_per_mol": 9.8}